Enthalpies of isomers, computed (gas phase, 298.15 K)

C13H13N3 (±0.011 eV):

| isomer | enthalpy above the lowest of these (eV) |
| --- | --- |
| C(=C/[C@@H]1CCc2ncccc21)/c1ccn[nH]1 | 0.026 |
| C(=C\[C@@H]1CCc2ncccc21)/c1ccn[nH]1 | 0.000 |

C13H17N3O2 (±0.012 eV):

| isomer | enthalpy above the lowest of these (eV) |
| --- | --- |
| O=C(O[C@@H]1CN[C@H]2CCCC[C@@H]21)c1cccnn1 | 0.000 |
| O=C(O[C@@H]1CN[C@@H]2CCCC[C@H]21)c1cccnn1 | 0.026 |
| O=C(O[C@@H]1CN[C@@H]2CCCC[C@@H]21)c1cccnn1 | 0.025 |
| O=C(O[C@@H]1CN[C@H]2CCCC[C@H]21)c1cccnn1 | 0.003 |

C5H9BrO2 (±0.016 eV):

| isomer | enthalpy above the lowest of these (eV) |
| --- | --- |
| C=C(C)C(O)(O)CBr | 1.053 |
| C[C@@H](CCBr)C(=O)O | 0.000 |
| COC(=O)[C@@H](C)CBr | 0.486 |
| C=CCCC(O)(O)Br | 1.154 |
| OC(O)(CBr)C1CC1 | 1.359 |

C12H14O4S (±0.012 eV):

| isomer | enthalpy above the lowest of these (eV) |
| --- | --- |
| COc1ccc(CC(=O)/C=C(\O)[S@@](C)=O)cc1 | 0.000 |
| COc1ccc(CC(=O)/C=C(/O)[S@@](C)=O)cc1 | 0.026 |

C8H12S (±0.008 eV):

| isomer | enthalpy above the lowest of these (eV) |
| --- | --- |
| C=CC/C=C\SCC=C | 0.000 |
| C=CC/C=C/SCC=C | 0.015 |

C15H20ClN3O2 (±0.013 eV):

| isomer | enthalpy above the lowest of these (eV) |
| --- | --- |
| Cl[C@@H]1CO[C@@H]2C[C@@H](OC[C@H]3CNc4cnccc43)N[C@H]2C1 | 0.098 |
| Cl[C@@H]1CO[C@@H]2C[C@@H](OC[C@H]3CNc4cnccc43)N[C@@H]2C1 | 0.040 |
| Cl[C@@H]1CO[C@@H]2C[C@H](OC[C@@H]3CNc4cnccc43)N[C@@H]2C1 | 0.000 |
| Cl[C@@H]1CO[C@H]2C[C@@H](OC[C@H]3CNc4cnccc43)N[C@@H]2C1 | 0.040 |

C8H10N4O4 (±0.011 eV):

| isomer | enthalpy above the lowest of these (eV) |
| --- | --- |
| COC(=O)N(C(C)=O)c1[nH]ncc1/C=N/O | 0.000 |
| COC(=O)N(C(C)=O)c1[nH]ncc1/C=N\O | 0.058 |

C14H12N6O (±0.04 eV):

| isomer | enthalpy above the lowest of these (eV) |
| --- | --- |
| C=C[C@@H](/N=C/c1cccc2ncccc12)Oc1nnn[nH]1 | 3.728 |
| NC(=O)c1ccnc(CCc2ncc3cncnc3n2)c1 | 0.494 |
| N#Cc1ncnnc1C(=O)N[C@@H]1CNCc2ccccc21 | 2.596 |
| c1coc(/N=N/[C@@H]2CCCc3ncc4nncnc4c32)c1 | 4.126 |
| O=C(Nc1ccc2nc[nH]c2n1)c1ncnc2c1CCC2 | 0.000 |